Electron affinities of radicals (calculated, gas phase, 298.15 K, ±0.5 kcal/mol)

radical	anion	electron affinity (kcal/mol)
CC#CC=C=C[CH]S(C)=O	CC#CC=C=C[CH-]S(C)=O	43.0
[CH2]S(=O)CC=C=CC#CC	[CH2-]S(=O)CC=C=CC#CC	45.4